Computed effects of one substituent (gas phase, 298.15 K, from a machine-learned potential, ±1.9 kJ/mol)

Bond dissociation enthalpy:

substituent: molecule | product | bond dissociation enthalpy (kJ/mol)
phenyl: [N-]=[N+]=CCCc1ccccc1 | [N-]=[N+]=CC[CH]c1ccccc1 + [H] | 372.3
carboxy: [N-]=[N+]=CCCC(=O)O | [N-]=[N+]=CC[CH]C(=O)O + [H] | 397.1
bromo: [N-]=[N+]=CCCBr | [N-]=[N+]=CC[CH]Br + [H] | 415.2
hydroxymethyl: [N-]=[N+]=CCCCO | [N-]=[N+]=CC[CH]CO + [H] | 419.8
H: CCC=[N+]=[N-] | [CH2]CC=[N+]=[N-] + [H] | 425.4

Deprotonation enthalpy:

substituent: molecule | product | deprotonation enthalpy (kJ/mol)
nitro: CC(=O)Nc1cccc(C(=O)C[N+](=O)[O-])c1 | CC(=O)Nc1cccc(C(=O)[CH-][N+](=O)[O-])c1 | 1375.0
trifluoromethyl: CC(=O)Nc1cccc(C(=O)CC(F)(F)F)c1 | CC(=O)Nc1cccc(C(=O)[CH-]C(F)(F)F)c1 | 1429.0
mercapto: CC(=O)Nc1cccc(C(=O)CS)c1 | CC(=O)Nc1cccc(C(=O)[CH-]S)c1 | 1446.3
fluoro: CC(=O)Nc1cccc(C(=O)CF)c1 | CC(=O)Nc1cccc(C(=O)[CH-]F)c1 | 1477.6
H: CC(=O)Nc1cccc(C(C)=O)c1 | [CH2-]C(=O)c1cccc(NC(C)=O)c1 | 1500.8

4-nitrophenyl: CS(=O)(=O)CC(=S)c1ccc([N+](=O)[O-])cc1 | CS(=O)(=O)[CH-]C(=S)c1ccc([N+](=O)[O-])cc1 | 1330.5
bromo: CS(=O)(=O)CC(=S)Br | CS(=O)(=O)[CH-]C(=S)Br | 1337.3
fluoro: CS(=O)(=O)CC(F)=S | CS(=O)(=O)[CH-]C(F)=S | 1344.2
H: CS(=O)(=O)CC=S | CS(=O)(=O)[CH-]C=S | 1352.6
aminomethyl: CS(=O)(=O)CC(=S)CN | CS(=O)(=O)[CH-]C(=S)CN | 1363.3